Conformers, computed (gas phase, atoms numbered as in the SMILES, hydrogens last, ±0.4 kJ/mol)

CC#C[C@@H]1C[C@H]1C(N)=O

conformer: shape, ΔE (kJ/mol)
1: C5-C6-C7-N8 -149°; C6-C7-N8-H17 -174°, 0.0
2: C5-C6-C7-N8 -150°; C6-C7-N8-H17 -9°, 0.0
3: C5-C6-C7-N8 -149°; C6-C7-N8-H17 -2°, 0.1

CC#C[C@@H]1C[C@H]1[C@H]1CO1

1: C5-C6-C7-C8 -46°, 0.0
2: C5-C6-C7-C8 -170°, 4.6
3: C5-C6-C7-C8 -168°, 4.6
4: C5-C6-C7-C8 61°, 8.4

CC#C[C@@H]1C[C@@H]1CC#N

1: C5-C6-C7-C8 83°, 0.0
2: C5-C6-C7-C8 83°, 0.0
3: C5-C6-C7-C8 -157°, 0.5